Computed enthalpies of isomers (gas phase, 298.15 K, from a machine-learned potential, ±0.2 kcal/mol)

C3H8N2O3S:

isomer: ΔH relative to the lowest isomer listed (kcal/mol)
- C[S@@](=O)C[C@@H](N)[N+](=O)[O-]: 1.0
- C[S@@](=O)C[C@H](N)[N+](=O)[O-]: 0.0

C11H10N2O4:

- O=[N+]([O-])/C=C\[C@@H]1C[C@@H]1c1ccc([N+](=O)[O-])cc1: 1.9
- O=[N+]([O-])/C=C\[C@@H]1C[C@H]1c1ccc([N+](=O)[O-])cc1: 1.0
- O=[N+]([O-])/C=C/[C@@H]1C[C@@H]1c1ccc([N+](=O)[O-])cc1: 0.2
- O=[N+]([O-])/C=C/[C@@H]1C[C@H]1c1ccc([N+](=O)[O-])cc1: 0.0